# Enthalpies of isomers (computed, gas phase, 298.15 K)

## C10H17NOS (±0.2 kcal/mol)

isomer: ΔH relative to the lowest isomer listed (kcal/mol)
- NC(=O)[C@H]1CSC[C@H]2CCCC[C@H]21: 3.3
- NC(=O)[C@H]1CSC[C@@H]2CCCC[C@@H]21: 2.2
- NC(=O)[C@H]1CSC[C@H]2CCCC[C@@H]21: 0.0
- NC(=O)[C@H]1CSC[C@@H]2CCCC[C@H]21: 7.0

## C11H19P (±0.5 kcal/mol)

- C#CC[C@@H]1CC[C@@H](P(C)C)CC1: 16.5
- CP(C)C1=CCC[C@H]1C1CCC1: 11.1
- CP(C)[C@H]1C=CCC[C@@H]1C1CC1: 11.0
- CC(C)/C=C/C=C/C=C/P(C)C: 12.1
- CC(C)[C@@H]1C=C[C@@H](P(C)C)C=C1: 0.0
- C#CC1(P(C)C)CCCCCC1: 22.3

## C10H9NS (±0.2 kcal/mol)

- N#Cc1cccc(/C=C/CS)c1: 0.0
- N#Cc1cccc(/C=C\CS)c1: 2.2

## C10H9F3O3 (±0.7 kcal/mol)

- FC(F)(F)OCO/C=C\Oc1ccccc1: 40.9
- COC(=O)OCc1ccc(C(F)(F)F)cc1: 0.0